## Bonds broken and formed, computed (gas phase, 298.15 K, bond dissociation enthalpies in kJ/mol, ±1.8 kJ/mol)

C=CC(N)O + BrBr → NC(O)Br + C=CBr: ΔH -30.3 kJ/mol
  broken: C-C in C=CC(N)O 404.4, Br-Br in BrBr 192.5
  formed: C-Br in NC(O)Br 293.3, C-Br in C=CBr 333.9